Enthalpies of homolysis, computed (gas phase, 298.15 K, from a machine-learned potential, ±0.02 eV)

CCOc1ccns1:

bond	radicals formed	enthalpy of homolysis (eV)
C-O	ethyl radical, [CH2]C + [O]c1ccns1	2.640
C-C	methyl radical, [CH3] + [CH2]Oc1ccns1	3.912
C-H	C[CH]Oc1ccns1 + hydrogen atom, [H]	4.205
C-H	[CH2]COc1ccns1 + hydrogen atom, [H]	4.469
C-O	CC[O] + [c]1ccns1	4.481
C-H	CCOc1c[c]ns1 + hydrogen atom, [H]	4.749
C-H	CCOc1[c]cns1 + hydrogen atom, [H]	5.061

CCOc1ccoc1:

bond	radicals formed	enthalpy of homolysis (eV)
C-O	ethyl radical, [CH2]C + [O]c1ccoc1	2.704
C-C	methyl radical, [CH3] + [CH2]Oc1ccoc1	3.882
C-H	C[CH]Oc1ccoc1 + hydrogen atom, [H]	4.195
C-H	[CH2]COc1ccoc1 + hydrogen atom, [H]	4.458
C-O	CC[O] + [c]1ccoc1	4.566
C-H	CCOc1c[c]oc1 + hydrogen atom, [H]	5.176
C-H	CCOc1[c]occ1 + hydrogen atom, [H]	5.234
C-H	CCOc1[c]coc1 + hydrogen atom, [H]	5.248

CCOc1ccsn1:

bond	radicals formed	enthalpy of homolysis (eV)
C-O	ethyl radical, [CH2]C + [O]c1ccsn1	3.100
C-C	methyl radical, [CH3] + [CH2]Oc1ccsn1	3.905
C-H	C[CH]Oc1ccsn1 + hydrogen atom, [H]	4.229
C-H	[CH2]COc1ccsn1 + hydrogen atom, [H]	4.457
C-O	CC[O] + [c]1ccsn1	4.571
C-H	CCOc1c[c]sn1 + hydrogen atom, [H]	5.066
C-H	CCOc1[c]csn1 + hydrogen atom, [H]	5.099

CCOc1cnc(C(F)(F)F)nn1:

bond	radicals formed	enthalpy of homolysis (eV)
C-O	ethyl radical, [CH2]C + [O]c1cnc(C(F)(F)F)nn1	3.252
C-C	methyl radical, [CH3] + [CH2]Oc1cnc(C(F)(F)F)nn1	3.957
C-H	C[CH]Oc1cnc(C(F)(F)F)nn1 + hydrogen atom, [H]	4.261
C-H	[CH2]COc1cnc(C(F)(F)F)nn1 + hydrogen atom, [H]	4.470
C-C	CCOc1cn[c]nn1 + F[C](F)F	4.562
C-H	CCOc1[c]nc(C(F)(F)F)nn1 + hydrogen atom, [H]	4.619
C-O	CC[O] + FC(F)(F)c1nc[c]nn1	4.666
C-F	CCOc1cnc([C](F)F)nn1 + fluorine atom, [F]	5.147

CCOc1cnc(C(F)F)cc1CO:

bond	radicals formed	enthalpy of homolysis (eV)
C-O	ethyl radical, [CH2]C + [O]c1cnc(C(F)F)cc1CO	2.954
C-O	[CH2]c1cc(C(F)F)ncc1OCC + hydroxyl radical, [OH]	3.560
C-H	CCOc1cnc(C(F)F)cc1[CH]O + hydrogen atom, [H]	3.597
C-C	methyl radical, [CH3] + [CH2]Oc1cnc(C(F)F)cc1CO	3.925
C-H	CCOc1cnc([C](F)F)cc1CO + hydrogen atom, [H]	4.166
C-H	C[CH]Oc1cnc(C(F)F)cc1CO + hydrogen atom, [H]	4.211
C-C	CCOc1[c]cc(C(F)F)nc1 + [CH2]O	4.348
C-C	CCOc1cn[c]cc1CO + F[CH]F	4.455
C-H	[CH2]COc1cnc(C(F)F)cc1CO + hydrogen atom, [H]	4.467
C-O	CC[O] + OCc1[c]cnc(C(F)F)c1	4.503
O-H	CCOc1cnc(C(F)F)cc1C[O] + hydrogen atom, [H]	4.576
C-H	CCOc1[c]nc(C(F)F)cc1CO + hydrogen atom, [H]	4.630
C-F	CCOc1cnc([CH]F)cc1CO + fluorine atom, [F]	4.735
C-H	CCOc1cnc(C(F)F)[c]c1CO + hydrogen atom, [H]	4.954

CCOc1cnc(N)s1:

bond	radicals formed	enthalpy of homolysis (eV)
C-O	ethyl radical, [CH2]C + Nc1ncc([O])s1	1.994
N-H	CCOc1cnc([NH])s1 + hydrogen atom, [H]	3.590
C-C	methyl radical, [CH3] + [CH2]Oc1cnc(N)s1	3.887
C-H	C[CH]Oc1cnc(N)s1 + hydrogen atom, [H]	4.190
C-O	CC[O] + Nc1nc[c]s1	4.428
C-H	[CH2]COc1cnc(N)s1 + hydrogen atom, [H]	4.478
C-N	CCOc1cn[c]s1 + amino radical, [NH2]	4.488
C-H	CCOc1[c]nc(N)s1 + hydrogen atom, [H]	4.979